Bond strengths, computed (isolated molecules, 298.15 K, from a machine-learned potential, ±0.5 kcal/mol):

CSc1cc(S(C)(=O)=O)cc(C#N)n1

bond,radicals formed,bond dissociation enthalpy (kcal/mol)
C-S,methyl radical ([CH3]) + CS(=O)(=O)c1cc([S])nc(C#N)c1,77.2
C-S,C[S] + CS(=O)(=O)c1c[c]nc(C#N)c1,86.7
C-S,CSc1c[c]cc(C#N)n1 + C[S](=O)=O,79.5
C-S,CSc1cc([S](=O)=O)cc(C#N)n1 + methyl radical ([CH3]),72.8
C-C,CSc1cc(S(C)(=O)=O)c[c]n1 + [C]#N,125.5
C-H,[CH2]Sc1cc(S(C)(=O)=O)cc(C#N)n1 + hydrogen atom ([H]),95.5
C-H,CSc1[c]c(S(C)(=O)=O)cc(C#N)n1 + hydrogen atom ([H]),115.7
C-H,[CH2]S(=O)(=O)c1cc(C#N)nc(SC)c1 + hydrogen atom ([H]),104.6
C-H,CSc1cc(S(C)(=O)=O)[c]c(C#N)n1 + hydrogen atom ([H]),116.8

COCc1cc(NC(C)=O)no1

bond,radicals formed,bond dissociation enthalpy (kcal/mol)
C-O,methyl radical ([CH3]) + CC(=O)Nc1cc(C[O])on1,84.3
C-O,methoxy radical (C[O]) + [CH2]c1cc(NC(C)=O)no1,70.6
C-C,[CH2]OC + CC(=O)Nc1c[c]on1,105.9
C-N,COCc1c[c]no1 + CC([NH])=O,115.4
C-N,COCc1cc([NH])no1 + acetyl radical (C[C]=O),86.6
C-C,COCc1cc(N[C]=O)no1 + methyl radical ([CH3]),89.4
C-H,[CH2]OCc1cc(NC(C)=O)no1 + hydrogen atom ([H]),96.9
C-H,CO[CH]c1cc(NC(C)=O)no1 + hydrogen atom ([H]),83.6
C-H,COCc1[c]c(NC(C)=O)no1 + hydrogen atom ([H]),122.1
N-H,COCc1cc([N]C(C)=O)no1 + hydrogen atom ([H]),102.2
C-H,[CH2]C(=O)Nc1cc(COC)on1 + hydrogen atom ([H]),98.2

CC1CCCCC2SCCCC12

bond,radicals formed,bond dissociation enthalpy (kcal/mol)
C-C,methyl radical ([CH3]) + [CH]1CCCCC2SCCCC12,83.6
C-H,[CH2]C1CCCCC2SCCCC12 + hydrogen atom ([H]),101.2
C-H,C[C]1CCCCC2SCCCC12 + hydrogen atom ([H]),92.1
C-H,CC1[CH]CCCC2SCCCC12 + hydrogen atom ([H]),95.6
C-H,CC1C[CH]CCC2SCCCC12 + hydrogen atom ([H]),95.5
C-H,CC1CC[CH]CC2SCCCC12 + hydrogen atom ([H]),97.5
C-H,CC1CCC[CH]C2SCCCC12 + hydrogen atom ([H]),96.9
C-H,CC1CCCC[C]2SCCCC21 + hydrogen atom ([H]),90.7
C-H,CC1CCCCC2S[CH]CCC12 + hydrogen atom ([H]),93.3
C-H,CC1CCCCC2SC[CH]CC12 + hydrogen atom ([H]),97.6
C-H,CC1CCCCC2SCC[CH]C12 + hydrogen atom ([H]),98.3
C-H,CC1CCCCC2SCCC[C]12 + hydrogen atom ([H]),93.5

CC(CCl)C1CC1

bond,radicals formed,bond dissociation enthalpy (kcal/mol)
C-C,methyl radical ([CH3]) + ClC[CH]C1CC1,85.8
C-C,C[CH]C1CC1 + [CH2]Cl,86.3
C-Cl,[CH2]C(C)C1CC1 + chlorine atom ([Cl]),85.6
C-C,C[CH]CCl + [CH]1CC1,96.5
C-H,[CH2]C(CCl)C1CC1 + hydrogen atom ([H]),102.0
C-H,C[C](CCl)C1CC1 + hydrogen atom ([H]),93.8
C-H,CC([CH]Cl)C1CC1 + hydrogen atom ([H]),98.2
C-H,CC(CCl)[C]1CC1 + hydrogen atom ([H]),106.6
C-H,CC(CCl)C1[CH]C1 + hydrogen atom ([H]),108.9